# Calculated bond strengths (gas phase, 298.15 K, some bonds left out, machine-learned potential, ±0.4 kcal/mol)

## NN=CB(O)O

bond: radicals formed | bond dissociation enthalpy (kcal/mol)
B-O: NN=C[B]O + [OH] | 151.8
C-B: [CH]=NN + O[B]O | 109.8
C-H: NN=[C]B(O)O + [H] | 99.6
N-H: [NH]N=CB(O)O + [H] | 89.3
N-N: [NH2] + [N]=CB(O)O | 63.0

## NN=CBr

C-H: NN=[C]Br + [H] | 105.9
N-H: [NH]N=CBr + [H] | 93.5
C-Br: [CH]=NN + [Br] | 76.5
N-N: [NH2] + [N]=CBr | 66.6

## NN=CC(=O)O

O-H: NN=CC([O])=O + [H] | 112.4
C-O: NN=C[C]=O + [OH] | 109.9
C-H: NN=[C]C(=O)O + [H] | 107.9
C-C: [CH]=NN + O=[C]O | 97.5
N-H: [NH]N=CC(=O)O + [H] | 94.8
N-N: [NH2] + [N]=CC(=O)O | 69.7

## NN=CC(N)=O

N-H: [NH]C(=O)C=NN + [H] | 114.6
C-H: NN=[C]C(N)=O + [H] | 106.0
C-N: NN=C[C]=O + [NH2] | 99.9
C-C: [CH]=NN + N[C]=O | 92.7
N-H: [NH]N=CC(N)=O + [H] | 91.7
N-N: [NH2] + [N]=CC(N)=O | 65.3

## NN=CC1CCC1

C-H: NN=CC1[CH]CC1 + [H] | 100.6
C-H: NN=CC1C[CH]C1 + [H] | 100.4
C-H: NN=[C]C1CCC1 + [H] | 100.3
C-C: [CH]=NN + [CH]1CCC1 | 94.2
N-H: [NH]N=CC1CCC1 + [H] | 89.2
C-H: NN=C[C]1CCC1 + [H] | 83.6
N-N: [NH2] + [N]=CC1CCC1 | 61.7

## NN=CCC(=O)O

O-H: NN=CCC([O])=O + [H] | 110.2
C-O: NN=CC[C]=O + [OH] | 109.6
C-H: NN=[C]CC(=O)O + [H] | 102.7
N-H: [NH]N=CCC(=O)O + [H] | 90.2
C-C: [CH]=NN + [CH2]C(=O)O | 89.2
C-H: NN=C[CH]C(=O)O + [H] | 81.2
C-C: [CH2]C=NN + O=[C]O | 75.9
N-N: [NH2] + [N]=CCC(=O)O | 63.3